# Computed reaction enthalpies from bond strengths (isolated molecules, 298.15 K, bond dissociation enthalpies in kJ/mol, machine-learned potential, ±2 kJ/mol)

NC(Cl)Oc1ccccc1 + BrBr (bromine) -> NBr + ClC(Br)Oc1ccccc1: ΔH 90 kJ/mol
  broken: N-C in NC(Cl)Oc1ccccc1 377, Br-Br in BrBr (bromine) 192
  formed: N-Br in NBr 218, C-Br in ClC(Br)Oc1ccccc1 261

C#CC(C#C)NC(=O)c1ccccc1 + [H][H] (hydrogen) -> C#CCNC(=O)c1ccccc1 + C#C (acetylene): ΔH -41 kJ/mol
  broken: C-C in C#CC(C#C)NC(=O)c1ccccc1 424, H-H in [H][H] (hydrogen) 435
  formed: C-H in C#CCNC(=O)c1ccccc1 343, C-H in C#C (acetylene) 557

CCc1cccc(NC(=O)CC(C)=O)c1 + O (water) -> CC(=O)CC(=O)Nc1cccc(O)c1 + CC (ethane): ΔH 32 kJ/mol
  broken: C-C in CCc1cccc(NC(=O)CC(C)=O)c1 428, O-H in O (water) 496
  formed: C-O in CC(=O)CC(=O)Nc1cccc(O)c1 469, C-H in CC (ethane) 423